## Electron affinities of radicals (computed, isolated molecules, 298.15 K, machine-learned potential, ±0.5 kcal/mol)

radical: anion | electron affinity (kcal/mol)
N#C[C]1C2CCCNC12: N#C[C-]1C2CCCNC12 | 43.3
[O]Cc1ccc(Cc2ccccc2)nc1: [O-]Cc1ccc(Cc2ccccc2)nc1 | 55.1
CC(C)(Br)C[S]: CC(C)(Br)C[S-] | 56.8
CO[N]C(=O)NS(C)(=O)=O: CO[N-]C(=O)NS(C)(=O)=O | 64.4
[CH2]S(=O)(=O)NC(=O)NOC: [CH2-]S(=O)(=O)NC(=O)NOC | 65.3
[NH]C(=O)C1CCCC(C(=O)O)O1: [NH-]C(=O)C1CCCC(C(=O)O)O1 | 79.2
NC(=O)C1CCCC(C([O])=O)O1: NC(=O)C1CCCC(C(=O)[O-])O1 | 89.7
CONC(=O)[N]S(C)(=O)=O: CONC(=O)[N-]S(C)(=O)=O | 97.9
NC(=O)CC=CCOP([O])(=O)O: NC(=O)CC=CCOP(=O)([O-])O | 110.3